## Conformers (calculated, gas phase, atoms numbered as in the SMILES, hydrogens last, from a machine-learned potential, ±0.004 eV)

### C[Si](C)(C)[C@H](Sc1nn[nH]n1)[C@@H]1NCCCS1

conformer: shape | ΔE (eV)
1: C1-Si2-C5-S6 168°; Si2-C5-S6-C7 132°; C5-S6-C7-N8 -34°; Si2-C5-C12-N13 -175°; C5 on C12 equatorial | 0.000
2: C1-Si2-C5-S6 48°; Si2-C5-S6-C7 103°; C5-S6-C7-N8 177°; Si2-C5-C12-N13 -171°; C5 on C12 equatorial | 0.011
3: C1-Si2-C5-S6 45°; Si2-C5-S6-C7 140°; C5-S6-C7-N8 132°; Si2-C5-C12-N13 -175°; C5 on C12 equatorial | 0.020
4: C1-Si2-C5-S6 -162°; Si2-C5-S6-C7 142°; C5-S6-C7-N8 -25°; Si2-C5-C12-N13 -44°; C5 on C12 equatorial | 0.049

### C[Si](C)(C)[C@H](c1cccc(/C=N/O)c1)[C@H]1S[C@@H]1/C=C/c1cnsn1

1: C1-Si2-C5-C6 -174°; Si2-C5-C6-C7 -85°; C9-C10-C11-N12 -180°; C11-N12-O13-H39 -179°; Si2-C5-C15-S16 -162° | 0.000
2: C1-Si2-C5-C6 -57°; Si2-C5-C6-C7 -85°; C9-C10-C11-N12 2°; C11-N12-O13-H39 180°; Si2-C5-C15-S16 -162° | 0.007
3: C1-Si2-C5-C6 65°; Si2-C5-C6-C7 -87°; C9-C10-C11-N12 3°; C11-N12-O13-H39 -180°; Si2-C5-C15-S16 -163° | 0.009
4: C1-Si2-C5-C6 -179°; Si2-C5-C6-C7 -92°; C9-C10-C11-N12 2°; C11-N12-O13-H39 180°; Si2-C5-C15-S16 -167° | 0.095